# Conformers, calculated (isolated molecules, atoms numbered as in the SMILES, hydrogens last, from a machine-learned potential, ±0.4 kJ/mol)

## C#C[C@@H](C=C)O/C=C\CF

{"conformer": "1", "shape": "C2-C3-C4-C5 -3°; C2-C3-O6-C7 -63°; C3-O6-C7-C8 -170°; C7-C8-C9-F10 121°", "energy_above_the_lowest_kj_per_mol": 0.00}
{"conformer": "2", "shape": "C2-C3-C4-C5 -5°; C2-C3-O6-C7 68°; C3-O6-C7-C8 169°; C7-C8-C9-F10 -118°", "energy_above_the_lowest_kj_per_mol": 1.50}
{"conformer": "3", "shape": "C2-C3-C4-C5 -6°; C2-C3-O6-C7 68°; C3-O6-C7-C8 -164°; C7-C8-C9-F10 129°", "energy_above_the_lowest_kj_per_mol": 1.70}
{"conformer": "4", "shape": "C2-C3-C4-C5 134°; C2-C3-O6-C7 -53°; C3-O6-C7-C8 180°; C7-C8-C9-F10 -120°", "energy_above_the_lowest_kj_per_mol": 3.82}
{"conformer": "5", "shape": "C2-C3-C4-C5 -121°; C2-C3-O6-C7 -58°; C3-O6-C7-C8 -156°; C7-C8-C9-F10 127°", "energy_above_the_lowest_kj_per_mol": 4.46}

## C#C[C@@H](C=C)O/C=C\F

{"conformer": "1", "shape": "C2-C3-C4-C5 -3°; C2-C3-O6-C7 -63°; C3-O6-C7-C8 -168°", "energy_above_the_lowest_kj_per_mol": 0.00}
{"conformer": "2", "shape": "C2-C3-C4-C5 -6°; C2-C3-O6-C7 64°; C3-O6-C7-C8 161°", "energy_above_the_lowest_kj_per_mol": 1.82}
{"conformer": "3", "shape": "C2-C3-C4-C5 126°; C2-C3-O6-C7 64°; C3-O6-C7-C8 163°", "energy_above_the_lowest_kj_per_mol": 2.67}
{"conformer": "4", "shape": "C2-C3-C4-C5 136°; C2-C3-O6-C7 -53°; C3-O6-C7-C8 -161°", "energy_above_the_lowest_kj_per_mol": 2.75}
{"conformer": "5", "shape": "C2-C3-C4-C5 -117°; C2-C3-O6-C7 63°; C3-O6-C7-C8 -170°", "energy_above_the_lowest_kj_per_mol": 3.78}

## C#C[C@@H](C=C)O/C=C\N(C)C

{"conformer": "1", "shape": "C2-C3-C4-C5 -6°; C2-C3-O6-C7 72°; C3-O6-C7-C8 -138°; C7-C8-N9-C10 157°", "energy_above_the_lowest_kj_per_mol": 0.00}
{"conformer": "2", "shape": "C2-C3-C4-C5 125°; C2-C3-O6-C7 67°; C3-O6-C7-C8 -154°; C7-C8-N9-C10 -147°", "energy_above_the_lowest_kj_per_mol": 3.72}
{"conformer": "3", "shape": "C2-C3-C4-C5 -4°; C2-C3-O6-C7 160°; C3-O6-C7-C8 142°; C7-C8-N9-C10 -157°", "energy_above_the_lowest_kj_per_mol": 4.74}
{"conformer": "4", "shape": "C2-C3-C4-C5 -120°; C2-C3-O6-C7 170°; C3-O6-C7-C8 179°; C7-C8-N9-C10 -27°", "energy_above_the_lowest_kj_per_mol": 4.76}
{"conformer": "5", "shape": "C2-C3-C4-C5 -126°; C2-C3-O6-C7 166°; C3-O6-C7-C8 -58°; C7-C8-N9-C10 177°", "energy_above_the_lowest_kj_per_mol": 5.39}

## C#C[C@@H](C=C)O/C=C\OC(C)=O

{"conformer": "1", "shape": "C2-C3-C4-C5 -5°; C2-C3-O6-C7 66°; C3-O6-C7-C8 177°; C7-C8-O9-C10 -179°; C8-O9-C10-C11 -180°", "energy_above_the_lowest_kj_per_mol": 0.00}
{"conformer": "2", "shape": "C2-C3-C4-C5 125°; C2-C3-O6-C7 65°; C3-O6-C7-C8 164°; C7-C8-O9-C10 -177°; C8-O9-C10-C11 -178°", "energy_above_the_lowest_kj_per_mol": 0.76}
{"conformer": "3", "shape": "C2-C3-C4-C5 125°; C2-C3-O6-C7 65°; C3-O6-C7-C8 172°; C7-C8-O9-C10 -178°; C8-O9-C10-C11 -178°", "energy_above_the_lowest_kj_per_mol": 0.82}
{"conformer": "4", "shape": "C2-C3-C4-C5 134°; C2-C3-O6-C7 -53°; C3-O6-C7-C8 -167°; C7-C8-O9-C10 -178°; C8-O9-C10-C11 -180°", "energy_above_the_lowest_kj_per_mol": 0.93}
{"conformer": "5", "shape": "C2-C3-C4-C5 -120°; C2-C3-O6-C7 -57°; C3-O6-C7-C8 -158°; C7-C8-O9-C10 180°; C8-O9-C10-C11 180°", "energy_above_the_lowest_kj_per_mol": 2.88}